## Conformers, computed (isolated molecules, atoms numbered as in the SMILES, hydrogens last, ±0.1 kcal/mol)

### CC(C)[C@@]1([C@H](C)B(O)O)CCCSC1

conformer: shape | energy above the lowest (kcal/mol)
1: C1-C2-C4-C5 85°; C2-C4-C5-C6 -63°; C4-C5-B7-O8 73°; C5-B7-O8-H26 176°; C5-B7-O9-H27 4°; C2 on C4 axial; C5 on C4 equatorial | 0.00
2: C1-C2-C4-C5 47°; C2-C4-C5-C6 65°; C4-C5-B7-O8 127°; C5-B7-O8-H26 176°; C5-B7-O9-H27 -176°; C2 on C4 axial; C5 on C4 equatorial | 3.14
3: C1-C2-C4-C5 -51°; C2-C4-C5-C6 -48°; C4-C5-B7-O8 -79°; C5-B7-O8-H26 -179°; C5-B7-O9-H27 -179° | 3.58
4: C1-C2-C4-C5 82°; C2-C4-C5-C6 -50°; C4-C5-B7-O8 101°; C5-B7-O8-H26 -178°; C5-B7-O9-H27 -180° | 5.12
5: C1-C2-C4-C5 73°; C2-C4-C5-C6 79°; C4-C5-B7-O8 -73°; C5-B7-O8-H26 -179°; C5-B7-O9-H27 177° | 6.32

### C=C(c1ncnnc1C#CC)N(C)[C@@H]1CCOC[C@@H]2CCC[C@@H]2C1

1: C1-C2-C3-N4 44°; C1-C2-N12-C13 1°; C2-N12-C14-C15 -160° | 0.00
2: C1-C2-C3-N4 -56°; C1-C2-N12-C13 0°; C2-N12-C14-C15 -77° | 0.54
3: C1-C2-C3-N4 62°; C1-C2-N12-C13 0°; C2-N12-C14-C15 -135° | 1.38
4: C1-C2-C3-N4 60°; C1-C2-N12-C13 1°; C2-N12-C14-C15 -136° | 1.42
5: C1-C2-C3-N4 89°; C1-C2-N12-C13 155°; C2-N12-C14-C15 -158° | 2.06

### C=C(c1ncnnc1C#CC)N(C)[C@@H]1CCOC[C@H]2CCC[C@@H]2C1

1: C1-C2-C3-N4 54°; C1-C2-N12-C13 -1°; C2-N12-C14-C15 -154° | 0.00
2: C1-C2-C3-N4 122°; C1-C2-N12-C13 1°; C2-N12-C14-C15 -74° | 1.05
3: C1-C2-C3-N4 123°; C1-C2-N12-C13 1°; C2-N12-C14-C15 -78° | 1.35
4: C1-C2-C3-N4 -45°; C1-C2-N12-C13 131°; C2-N12-C14-C15 71° | 1.56
5: C1-C2-C3-N4 91°; C1-C2-N12-C13 153°; C2-N12-C14-C15 -157° | 2.85

### N#CCNC(=S)Nc1ccc(N)cc1

1: C2-C3-N4-C5 173°; C3-N4-C5-S6 -4°; N4-C5-N7-C8 -5°; C5-N7-C8-C9 69°; C10-C11-N12-H21 -25° | 0.00
2: C2-C3-N4-C5 96°; C3-N4-C5-S6 12°; N4-C5-N7-C8 7°; C5-N7-C8-C9 -110°; C10-C11-N12-H21 -158° | 0.16
3: C2-C3-N4-C5 -102°; C3-N4-C5-S6 -12°; N4-C5-N7-C8 -11°; C5-N7-C8-C9 116°; C10-C11-N12-H21 -158° | 0.25
4: C2-C3-N4-C5 88°; C3-N4-C5-S6 10°; N4-C5-N7-C8 3°; C5-N7-C8-C9 107°; C10-C11-N12-H21 -25° | 0.40
5: C2-C3-N4-C5 176°; C3-N4-C5-S6 -7°; N4-C5-N7-C8 176°; C5-N7-C8-C9 -122°; C10-C11-N12-H21 156° | 3.94

### C/C=C\C(=O)COC(C)=O

1: C2-C3-C4-O5 15°; C3-C4-C6-O7 180°; C4-C6-O7-C8 -74°; C6-O7-C8-C9 173° | 0.00
2: C2-C3-C4-O5 9°; C3-C4-C6-O7 -179°; C4-C6-O7-C8 74°; C6-O7-C8-C9 -172° | 0.04
3: C2-C3-C4-O5 25°; C3-C4-C6-O7 23°; C4-C6-O7-C8 69°; C6-O7-C8-C9 -179° | 0.90
4: C2-C3-C4-O5 -21°; C3-C4-C6-O7 -19°; C4-C6-O7-C8 -71°; C6-O7-C8-C9 180° | 0.92

### C[S@@](=O)C(=O)CN

1: C1-S2-C4-O5 61°; S2-C4-C6-N7 -60°; C4-C6-N7-H13 -54° | 0.00
2: C1-S2-C4-O5 56°; S2-C4-C6-N7 -180°; C4-C6-N7-H13 -64° | 0.03
3: C1-S2-C4-O5 72°; S2-C4-C6-N7 61°; C4-C6-N7-H13 161°; hydrogen bond N7-H···O3 2.19 Å | 0.22
4: C1-S2-C4-O5 51°; S2-C4-C6-N7 -52°; C4-C6-N7-H13 85°; hydrogen bond N7-H···O3 2.26 Å | 0.75
5: C1-S2-C4-O5 55°; S2-C4-C6-N7 -168°; C4-C6-N7-H13 -154° | 1.00

14
C[S@@](=O)C(=O)CN conformer 1, 0.00 kcal/mol
C 1.37 1.84 0.34
S 1.27 0.04 0.40
O 0.70 -0.33 1.73
C -0.13 -0.02 -0.84
O 0.06 0.42 -1.94
C -1.36 -0.72 -0.32
N -1.09 -2.10 0.03
H 1.56 2.13 -0.68
H 0.43 2.25 0.71
H 2.19 2.12 0.99
H -2.12 -0.67 -1.10
H -1.72 -0.20 0.56
H -0.67 -2.61 -0.73
H -0.48 -2.15 0.84

14
C[S@@](=O)C(=O)CN conformer 2, 0.03 kcal/mol
C 0.50 1.93 -1.30
S 0.08 0.22 -1.68
O 1.34 -0.56 -1.80
C -0.61 -0.11 0.01
O -1.49 0.58 0.44
C -0.02 -1.33 0.69
N -0.55 -1.60 2.00
H -0.40 2.44 -0.97
H 1.27 1.93 -0.53
H 0.88 2.37 -2.22
H -0.18 -2.18 0.02
H 1.06 -1.20 0.72
H -0.33 -0.85 2.64
H -1.56 -1.65 1.97

14
C[S@@](=O)C(=O)CN conformer 3, 0.22 kcal/mol
C -1.63 -0.15 -1.30
S 0.11 -0.59 -1.49
O 0.88 0.67 -1.68
C 0.28 -1.10 0.29
O -0.25 -2.12 0.64
C 1.12 -0.17 1.14
N 0.49 1.14 1.13
H -1.70 0.66 -0.57
H -2.17 -1.04 -0.96
H -1.98 0.16 -2.28
H 2.14 -0.19 0.74
H 1.13 -0.59 2.14
H 0.83 1.69 1.91
H 0.74 1.62 0.27

14
C[S@@](=O)C(=O)CN conformer 4, 0.75 kcal/mol
C -2.06 -0.45 1.09
S -0.73 -1.13 0.10
O -1.01 -0.80 -1.32
C 0.52 0.12 0.71
O 0.66 0.30 1.88
C 1.28 0.78 -0.41
N 1.83 -0.25 -1.28
H -1.75 -0.45 2.14
H -2.27 0.56 0.74
H -2.92 -1.09 0.95
H 0.60 1.48 -0.91
H 2.08 1.35 0.05
H 1.14 -0.53 -1.96
H 2.64 0.10 -1.77